Distorted molecules, computed positions (Å) and forces (kcal/mol/Å, ±0.2). Atoms in the order of the SMILES, hydrogens last

C#C/C=C\OC[N+](=O)[O-]

Energy above the relaxed shape: 61.5 kcal/mol

atom x y z Fx Fy Fz
C1 -1.632 1.575 -0.683 111.4 -8.3 60.8
C2 -0.607 1.443 0.130 -148.3 20.7 -106.3
C3 0.256 1.329 1.264 -110.0 -101.3 -205.7
C4 0.908 0.294 1.453 108.6 -186.9 69.2
O5 0.946 -1.064 0.977 -19.0 24.7 -36.9
C6 0.124 -1.477 -0.111 -66.3 97.2 37.2
N7 0.445 -0.833 -1.421 16.1 -50.0 -27.6
O8 -0.283 -1.130 -2.348 -26.7 -5.7 1.3
O9 1.437 -0.193 -1.557 38.8 34.2 15.4
H10 -2.202 1.730 -1.641 21.2 -6.8 39.0
H11 0.293 2.092 1.727 27.3 217.6 151.1
H12 1.572 0.157 2.304 -0.2 15.7 -2.0
H13 -0.916 -0.975 -0.034 31.1 -25.8 11.2
H14 -0.046 -2.516 -0.157 16.0 -25.3 -6.7

N#Cc1ccc([C@@H]2C(=O)NC(=O)[C@@H]2B(O)O)cc1

Energy above the relaxed shape: 10.6 kcal/mol

atom x y z Fx Fy Fz
N1 -0.820 -1.974 5.232 -0.1 -0.2 0.5
C2 -0.534 -1.685 4.148 0.2 0.2 -0.4
C3 -0.184 -1.325 2.804 -0.1 0.2 -0.3
C4 -0.411 -0.025 2.351 0.3 -0.1 -0.5
C5 -0.077 0.314 1.048 -0.3 -0.1 0.5
C6 0.475 -0.633 0.185 0.5 0.1 0.2
C7 0.857 -0.264 -1.231 6.7 -0.6 -1.1
C8 2.122 0.598 -1.165 0.7 -0.3 0.4
O9 3.234 0.254 -0.872 -0.4 0.0 -0.1
N10 1.738 1.901 -1.463 1.0 -2.8 0.0
C11 0.428 2.022 -1.863 -8.9 8.8 1.5
O12 -0.133 3.073 -2.092 4.9 -3.4 0.0
C13 -0.156 0.632 -1.966 31.8 -14.0 -5.3
B14 -1.626 0.437 -1.605 -64.8 131.3 -1.1
O15 -2.485 1.650 -1.576 38.3 -56.3 -0.8
O16 -2.225 -0.685 -1.378 -13.0 -63.4 8.9
C17 0.707 -1.924 0.652 -0.5 0.2 0.1
C18 0.379 -2.276 1.953 0.0 0.2 -0.1
H19 -0.844 0.707 3.015 -0.1 0.1 0.1
H20 -0.260 1.327 0.712 -0.2 0.2 -0.1
H21 1.089 -1.172 -1.782 0.3 -0.3 0.0
H22 2.366 2.685 -1.387 -0.6 0.0 -0.4
H23 -0.107 0.397 -3.037 1.8 0.1 -1.1
H24 -1.977 2.446 -1.788 0.2 -5.6 0.3
H25 -3.167 -0.652 -1.200 2.1 6.2 -1.1
H26 1.140 -2.661 -0.009 0.2 -0.3 -0.2
H27 0.552 -3.279 2.311 0.2 -0.4 0.1

COc1ccc(C[C@@H](C=O)P(C)C)cc1

Energy above the relaxed shape: 8.8 kcal/mol

atom x y z Fx Fy Fz
C1 4.281 0.162 -3.484 -0.3 0.1 0.4
O2 4.215 0.450 -2.101 -0.4 -0.3 0.1
C3 3.091 0.056 -1.446 -0.9 0.2 2.9
C4 3.049 0.353 -0.081 1.3 0.6 0.2
C5 1.947 -0.005 0.671 -0.5 -0.4 -0.7
C6 0.858 -0.670 0.094 -0.4 -0.3 -0.1
C7 -0.349 -1.017 0.924 0.2 -0.7 0.2
C8 -1.193 0.215 1.269 0.5 0.4 0.7
C9 -1.753 0.860 0.042 -0.4 0.4 -0.5
O10 -1.994 2.040 -0.072 0.2 -0.3 0.2
P11 -2.562 -0.251 2.457 -0.3 0.0 0.1
C12 -3.293 1.397 2.787 -0.1 -0.1 0.2
C13 -3.845 -0.918 1.315 -0.2 0.3 -0.7
C14 0.920 -0.961 -1.262 -0.2 0.7 3.0
C15 2.023 -0.606 -2.039 0.5 34.6 145.2
H16 5.235 0.551 -3.826 -0.1 -0.1 -0.1
H17 4.241 -0.913 -3.666 -0.2 -0.4 0.1
H18 3.473 0.653 -4.028 -0.4 0.0 -0.1
H19 3.892 0.862 0.364 -0.2 0.0 0.0
H20 1.929 0.230 1.728 0.0 0.1 0.4
H21 -0.967 -1.737 0.381 0.2 0.1 0.2
H22 -0.046 -1.503 1.854 -0.2 0.3 -0.5
H23 -0.594 0.955 1.806 -0.3 -0.2 -0.2
H24 -1.992 0.162 -0.783 -0.1 0.0 0.0
H25 -3.493 1.956 1.873 -0.1 0.1 -0.1
H26 -4.223 1.253 3.337 0.2 0.0 -0.1
H27 -2.616 1.975 3.414 0.0 0.1 0.0
H28 -3.474 -1.806 0.804 0.0 -0.1 0.1
H29 -4.186 -0.191 0.577 0.2 -0.3 0.5
H30 -4.700 -1.222 1.919 0.0 0.1 0.0
H31 0.095 -1.481 -1.734 0.4 0.2 0.0
H32 2.030 -0.821 -2.964 1.4 -35.1 -151.3

ClCc1ccc(-c2cccs2)s1

Energy above the relaxed shape: 8.0 kcal/mol

atom x y z Fx Fy Fz
Cl1 1.714 3.896 -1.906 -3.1 0.4 0.4
C2 0.826 3.698 -0.359 9.5 -26.7 8.0
C3 0.711 2.235 0.043 -31.7 70.3 -63.9
C4 1.422 1.628 0.951 47.3 -26.7 79.7
C5 1.073 0.271 1.133 2.1 -37.8 1.4
C6 0.104 -0.122 0.243 -18.2 -16.6 -10.4
C7 -0.540 -1.439 0.044 28.4 17.4 23.8
C8 -1.384 -1.870 -0.941 10.9 28.4 0.8
C9 -1.742 -3.203 -0.811 0.0 -21.9 15.7
C10 -1.155 -3.769 0.296 -17.3 -53.3 2.7
S11 -0.161 -2.714 1.176 -8.2 12.2 -14.8
S12 -0.406 1.199 -0.763 6.3 -4.0 9.0
H13 -0.135 4.156 -0.463 -10.5 5.7 -5.2
H14 1.397 4.232 0.389 1.5 0.7 2.4
H15 2.133 2.096 1.650 -7.3 0.0 -17.2
H16 1.554 -0.458 1.830 -10.6 21.4 -14.3
H17 -1.696 -1.208 -1.723 -4.2 2.6 -7.2
H18 -2.416 -3.712 -1.473 -1.1 -4.5 -1.1
H19 -1.306 -4.828 0.645 6.4 32.3 -9.8

CS(=O)(=O)/C=C/C=C/c1ccncc1

Energy above the relaxed shape: 13.1 kcal/mol

atom x y z Fx Fy Fz
C1 0.345 -4.118 2.651 20.3 -35.3 -7.8
S2 1.118 -3.743 1.096 -43.9 -112.7 -20.6
O3 2.399 -3.241 1.355 50.6 18.7 7.9
O4 0.932 -4.963 0.250 9.0 64.6 36.6
C5 0.147 -2.502 0.503 -36.8 25.1 -32.1
C6 0.641 -1.268 0.335 20.1 10.7 10.3
C7 -0.057 -0.150 -0.244 -29.1 20.7 -17.2
C8 0.446 1.128 -0.338 0.8 -47.2 2.0
C9 -0.192 2.295 -0.947 -28.6 -69.6 20.6
C10 -1.521 2.275 -1.369 17.9 14.9 -2.0
C11 -2.019 3.453 -1.891 -20.9 -18.4 -6.2
N12 -1.358 4.582 -2.070 46.5 16.2 23.6
C13 -0.085 4.575 -1.574 -12.5 1.9 -11.5
C14 0.499 3.430 -1.010 41.6 76.5 -14.0
H15 0.423 -3.278 3.279 0.6 23.7 18.0
H16 -0.666 -4.445 2.517 -12.7 1.0 -5.8
H17 0.903 -4.974 3.084 -3.5 13.1 -7.4
H18 -0.852 -2.775 0.139 10.7 0.3 6.6
H19 1.659 -1.090 0.690 -4.4 -1.0 -2.6
H20 -1.080 -0.398 -0.638 23.7 10.2 8.9
H21 1.465 1.244 0.034 -3.9 5.3 -0.9
H22 -2.091 1.377 -1.319 -11.3 -6.0 1.0
H23 -3.039 3.474 -2.204 -12.6 0.1 -6.4
H24 0.494 5.510 -1.648 -10.5 -12.6 -1.2
H25 1.549 3.476 -0.698 -11.4 -0.2 0.3

C/N=C(/CN(C)C)C(F)F

Energy above the relaxed shape: 100.6 kcal/mol

atom x y z Fx Fy Fz
C1 -0.802 -2.993 -0.136 30.9 3.4 3.0
N2 -1.107 -1.586 -0.387 -29.4 -113.4 -62.7
C3 -0.537 -0.842 0.350 -2.3 161.3 4.4
C4 -0.754 0.686 0.005 24.2 -10.5 -57.3
N5 0.593 1.343 -0.089 -35.9 96.2 10.7
C6 1.448 1.106 -1.256 -344.6 -185.9 -30.8
C7 0.152 2.915 -0.240 52.6 -64.4 124.1
C8 0.287 -1.060 1.483 -74.0 72.4 135.1
F9 1.400 -1.606 1.329 77.8 -56.2 -12.0
F10 -0.521 -1.696 2.555 23.9 -11.1 -37.4
H11 -0.216 -3.323 -0.971 15.2 -2.7 -10.7
H12 -1.714 -3.416 -0.339 -47.9 -42.3 9.9
H13 -0.264 -3.318 0.813 -25.7 14.9 -24.5
H14 -1.290 0.684 -1.146 22.5 3.0 74.1
H15 -1.288 1.295 0.786 4.1 -23.0 -21.5
H16 2.228 1.538 -1.279 234.5 131.7 -8.5
H17 1.413 0.021 -1.350 35.9 -8.0 9.4
H18 0.687 1.145 -2.188 43.4 28.7 23.2
H19 -0.349 3.202 0.752 -4.7 -12.8 -43.9
H20 1.060 3.457 -0.097 19.7 10.2 -16.1
H21 -0.293 3.058 -1.145 -37.2 12.5 -51.0
H22 0.359 -0.108 2.040 17.1 -4.0 -17.4